Bonds broken and formed (computed, gas phase, 298.15 K, bond dissociation enthalpies in kcal/mol, ±0.5 kcal/mol):

OC(Br)COC(F)(F)F + hydrogen bromide (Br) → OC(Br)CBr + OC(F)(F)F; broken C-O in OC(Br)COC(F)(F)F 94.7, Br-H in hydrogen bromide (Br) 87.2; formed C-Br in OC(Br)CBr 67.9, O-H in OC(F)(F)F 119.5; ΔH 181.9 - 187.4 = -5.5 kcal/mol

OC(CCF)c1ccc(Cl)cc1 + hydrogen chloride (Cl) → OC(Cl)c1ccc(Cl)cc1 + CCF; broken C-C in OC(CCF)c1ccc(Cl)cc1 76.3, Cl-H in hydrogen chloride (Cl) 103.0; formed C-Cl in OC(Cl)c1ccc(Cl)cc1 70.5, C-H in CCF 102.9; ΔH 179.3 - 173.4 = 5.9 kcal/mol

OC(Cc1ccccc1)Cc1ccc(Cl)cc1 + water (O) → hydrogen peroxide (OO) + Clc1ccc(CCCc2ccccc2)cc1; broken O-C in OC(Cc1ccccc1)Cc1ccc(Cl)cc1 96.7, O-H in water (O) 118.6; formed O-O in hydrogen peroxide (OO) 50.1, C-H in Clc1ccc(CCCc2ccccc2)cc1 99.1; ΔH 215.3 - 149.2 = 66.1 kcal/mol

OC(Cl)CS + hydrogen ([H][H]) → methanethiol (CS) + OCCl; broken C-C in OC(Cl)CS 83.8, H-H in hydrogen ([H][H]) 104.1; formed C-H in methanethiol (CS) 94.8, C-H in OCCl 95.5; ΔH 187.9 - 190.3 = -2.4 kcal/mol